Tautomers (computed, gas phase, 298.15 K, ±3 kJ/mol):

tautomer A,tautomer B,ΔH (A to B) (kJ/mol),ΔG (A to B) (kJ/mol)
NC1CSC1NC(=O)NC1NCCCN1,NC1CSC1NC(O)=NC1NCCCN1,53,53
NC1CSC1NC(=O)NC1NCCCN1,NC1CSC1N=C(O)NC1NCCCN1,74,72
NC1OC(C=NO)CS1,NC1OC(CN=O)CS1,62,61